## Calculated bond lengths and angles (isolated molecules, atoms numbered as in the SMILES, hydrogens last)

### CN(C)c1cccc(N)n1

{"bond": "C1-N2", "length_angstrom": 1.450}
{"bond": "N2-C3", "length_angstrom": 1.446}
{"bond": "N2-C4", "length_angstrom": 1.377}
{"bond": "C4:C5", "length_angstrom": 1.405}
{"bond": "C5:C6", "length_angstrom": 1.386}
{"bond": "C6:C7", "length_angstrom": 1.384}
{"bond": "C7:C8", "length_angstrom": 1.397}
{"bond": "C8-N9", "length_angstrom": 1.384}
{"bond": "C8:N10", "length_angstrom": 1.331}
{"bond": "N10:C4", "length_angstrom": 1.341}

{"angle": "C1-N2-C3", "value_degrees": 116.3}
{"angle": "C1-N2-C4", "value_degrees": 118.2}
{"angle": "C3-N2-C4", "value_degrees": 118.3}
{"angle": "N2-C4-C5", "value_degrees": 121.7}
{"angle": "N2-C4-N10", "value_degrees": 116.2}
{"angle": "C5-C4-N10", "value_degrees": 122.1}
{"angle": "C4-C5-C6", "value_degrees": 117.8}
{"angle": "C5-C6-C7", "value_degrees": 120.7}
{"angle": "C6-C7-C8", "value_degrees": 117.1}
{"angle": "C7-C8-N9", "value_degrees": 120.9}
{"angle": "C7-C8-N10", "value_degrees": 123.5}
{"angle": "N9-C8-N10", "value_degrees": 115.6}
{"angle": "C8-N10-C4", "value_degrees": 118.8}

### CN(C)c1cccc(S)n1

{"bond": "C1-N2", "length_angstrom": 1.451}
{"bond": "N2-C3", "length_angstrom": 1.446}
{"bond": "N2-C4", "length_angstrom": 1.373}
{"bond": "C4:C5", "length_angstrom": 1.408}
{"bond": "C5:C6", "length_angstrom": 1.383}
{"bond": "C6:C7", "length_angstrom": 1.389}
{"bond": "C7:C8", "length_angstrom": 1.390}
{"bond": "C8-S9", "length_angstrom": 1.765}
{"bond": "C8:N10", "length_angstrom": 1.330}
{"bond": "N10:C4", "length_angstrom": 1.342}

{"angle": "C1-N2-C3", "value_degrees": 116.5}
{"angle": "C1-N2-C4", "value_degrees": 118.4}
{"angle": "C3-N2-C4", "value_degrees": 118.5}
{"angle": "N2-C4-C5", "value_degrees": 121.8}
{"angle": "N2-C4-N10", "value_degrees": 116.4}
{"angle": "C5-C4-N10", "value_degrees": 121.8}
{"angle": "C4-C5-C6", "value_degrees": 118.2}
{"angle": "C5-C6-C7", "value_degrees": 120.4}
{"angle": "C6-C7-C8", "value_degrees": 116.9}
{"angle": "C7-C8-S9", "value_degrees": 118.3}
{"angle": "C7-C8-N10", "value_degrees": 124.3}
{"angle": "S9-C8-N10", "value_degrees": 117.4}
{"angle": "C8-N10-C4", "value_degrees": 118.4}

### COC(=O)c1cccc(-c2ccccc2)n1

{"bond": "C1-O2", "length_angstrom": 1.432}
{"bond": "O2-C3", "length_angstrom": 1.331}
{"bond": "C3=O4", "length_angstrom": 1.208}
{"bond": "C3-C5", "length_angstrom": 1.499}
{"bond": "C5:C6", "length_angstrom": 1.390}
{"bond": "C6:C7", "length_angstrom": 1.388}
{"bond": "C7:C8", "length_angstrom": 1.385}
{"bond": "C8:C9", "length_angstrom": 1.400}
{"bond": "C9-C10", "length_angstrom": 1.481}
{"bond": "C10:C11", "length_angstrom": 1.396}
{"bond": "C11:C12", "length_angstrom": 1.390}
{"bond": "C12:C13", "length_angstrom": 1.390}
{"bond": "C13:C14", "length_angstrom": 1.392}
{"bond": "C14:C15", "length_angstrom": 1.388}
{"bond": "C9:N16", "length_angstrom": 1.338}
{"bond": "N16:C5", "length_angstrom": 1.332}
{"bond": "C15:C10", "length_angstrom": 1.397}

{"angle": "C1-O2-C3", "value_degrees": 114.0}
{"angle": "O2-C3-O4", "value_degrees": 124.0}
{"angle": "O2-C3-C5", "value_degrees": 113.2}
{"angle": "O4-C3-C5", "value_degrees": 122.8}
{"angle": "C3-C5-C6", "value_degrees": 117.7}
{"angle": "C3-C5-N16", "value_degrees": 118.3}
{"angle": "C6-C5-N16", "value_degrees": 124.0}
{"angle": "C5-C6-C7", "value_degrees": 117.7}
{"angle": "C6-C7-C8", "value_degrees": 119.0}
{"angle": "C7-C8-C9", "value_degrees": 119.3}
{"angle": "C8-C9-C10", "value_degrees": 121.8}
{"angle": "C8-C9-N16", "value_degrees": 121.7}
{"angle": "C10-C9-N16", "value_degrees": 116.5}
{"angle": "C9-C10-C11", "value_degrees": 121.5}

### COC(=O)c1cccc(C(=O)OC)n1

{"bond": "C1-O2", "length_angstrom": 1.432}
{"bond": "O2-C3", "length_angstrom": 1.329}
{"bond": "C3=O4", "length_angstrom": 1.208}
{"bond": "C3-C5", "length_angstrom": 1.500}
{"bond": "C5:C6", "length_angstrom": 1.393}
{"bond": "C6:C7", "length_angstrom": 1.387}
{"bond": "C7:C8", "length_angstrom": 1.387}
{"bond": "C8:C9", "length_angstrom": 1.393}
{"bond": "C9-C10", "length_angstrom": 1.500}
{"bond": "C10=O11", "length_angstrom": 1.208}
{"bond": "C10-O12", "length_angstrom": 1.329}
{"bond": "O12-C13", "length_angstrom": 1.432}
{"bond": "C9:N14", "length_angstrom": 1.332}
{"bond": "N14:C5", "length_angstrom": 1.332}

{"angle": "C1-O2-C3", "value_degrees": 114.1}
{"angle": "O2-C3-O4", "value_degrees": 124.4}
{"angle": "O2-C3-C5", "value_degrees": 113.1}
{"angle": "O4-C3-C5", "value_degrees": 122.6}
{"angle": "C3-C5-C6", "value_degrees": 117.7}
{"angle": "C3-C5-N14", "value_degrees": 118.5}
{"angle": "C6-C5-N14", "value_degrees": 123.8}
{"angle": "C5-C6-C7", "value_degrees": 118.3}
{"angle": "C6-C7-C8", "value_degrees": 118.6}
{"angle": "C7-C8-C9", "value_degrees": 118.4}
{"angle": "C8-C9-C10", "value_degrees": 117.7}
{"angle": "C8-C9-N14", "value_degrees": 123.8}
{"angle": "C10-C9-N14", "value_degrees": 118.5}
{"angle": "C9-C10-O11", "value_degrees": 122.5}

### COC(=O)c1cccc(C(C)C)n1

{"bond": "C1-O2", "length_angstrom": 1.431}
{"bond": "O2-C3", "length_angstrom": 1.332}
{"bond": "C3=O4", "length_angstrom": 1.208}
{"bond": "C3-C5", "length_angstrom": 1.499}
{"bond": "C5:C6", "length_angstrom": 1.391}
{"bond": "C6:C7", "length_angstrom": 1.387}
{"bond": "C7:C8", "length_angstrom": 1.388}
{"bond": "C8:C9", "length_angstrom": 1.396}
{"bond": "C9-C10", "length_angstrom": 1.509}
{"bond": "C10-C11", "length_angstrom": 1.527}
{"bond": "C10-C12", "length_angstrom": 1.527}
{"bond": "C9:N13", "length_angstrom": 1.336}
{"bond": "N13:C5", "length_angstrom": 1.333}

{"angle": "C1-O2-C3", "value_degrees": 113.9}
{"angle": "O2-C3-O4", "value_degrees": 124.0}
{"angle": "O2-C3-C5", "value_degrees": 113.3}
{"angle": "O4-C3-C5", "value_degrees": 122.8}
{"angle": "C3-C5-C6", "value_degrees": 117.6}
{"angle": "C3-C5-N13", "value_degrees": 118.5}
{"angle": "C6-C5-N13", "value_degrees": 124.0}
{"angle": "C5-C6-C7", "value_degrees": 117.8}
{"angle": "C6-C7-C8", "value_degrees": 118.7}
{"angle": "C7-C8-C9", "value_degrees": 119.4}
{"angle": "C8-C9-C10", "value_degrees": 121.7}
{"angle": "C8-C9-N13", "value_degrees": 122.0}
{"angle": "C10-C9-N13", "value_degrees": 116.3}
{"angle": "C9-C10-C11", "value_degrees": 110.3}

### COC(=O)c1cccc(Cl)n1

{"bond": "C1-O2", "length_angstrom": 1.432}
{"bond": "O2-C3", "length_angstrom": 1.328}
{"bond": "C3=O4", "length_angstrom": 1.208}
{"bond": "C3-C5", "length_angstrom": 1.499}
{"bond": "C5:C6", "length_angstrom": 1.387}
{"bond": "C6:C7", "length_angstrom": 1.390}
{"bond": "C7:C8", "length_angstrom": 1.384}
{"bond": "C8:C9", "length_angstrom": 1.394}
{"bond": "C9-Cl10", "length_angstrom": 1.731}
{"bond": "C9:N11", "length_angstrom": 1.315}
{"bond": "N11:C5", "length_angstrom": 1.339}

{"angle": "C1-O2-C3", "value_degrees": 114.1}
{"angle": "O2-C3-O4", "value_degrees": 124.5}
{"angle": "O2-C3-C5", "value_degrees": 113.0}
{"angle": "O4-C3-C5", "value_degrees": 122.5}
{"angle": "C3-C5-C6", "value_degrees": 118.0}
{"angle": "C3-C5-N11", "value_degrees": 118.3}
{"angle": "C6-C5-N11", "value_degrees": 123.7}
{"angle": "C5-C6-C7", "value_degrees": 118.1}
{"angle": "C6-C7-C8", "value_degrees": 119.1}
{"angle": "C7-C8-C9", "value_degrees": 117.4}
{"angle": "C8-C9-Cl10", "value_degrees": 118.4}
{"angle": "C8-C9-N11", "value_degrees": 124.9}
{"angle": "Cl10-C9-N11", "value_degrees": 116.7}
{"angle": "C9-N11-C5", "value_degrees": 116.8}